# Computed dissociation curves (gas phase, molecules kept rigid in the shapes that they have in contact, zero with the same shapes far apart, from a machine-learned potential, ±0.1 kcal/mol)

## NNC(=O)O and CNC, H···N

distance (Å): interaction energy (kcal/mol)
- 1.27: -4.2
- 1.47: -14.0
- 1.67: -16.1
- 1.87: -15.0
- 2.07: -12.8
- 2.37: -9.4
- 2.67: -6.7
- 3.17: -3.7
- 3.67: -2.1
- 4.67: -0.8
- 5.67: -0.3
- 7.67: -0.1

## C[C@@H](CO)CS and CSC, S···S

- 3.16: -3.5
- 3.36: -5.0
- 3.56: -5.4
- 3.76: -5.1
- 3.96: -4.6
- 4.26: -3.8
- 4.56: -2.9
- 5.06: -1.9
- 5.56: -1.2
- 6.56: -0.5
- 7.56: -0.3
- 9.56: -0.1

## C/N=C/C(N)=O and C#N, O···H

- 1.57: -3.1
- 1.77: -6.5
- 1.97: -7.2
- 2.17: -6.8
- 2.37: -6.1
- 2.67: -4.8
- 2.97: -3.7
- 3.47: -2.5
- 3.97: -1.7
- 4.97: -0.9
- 5.97: -0.5
- 7.97: -0.2